**Calculated deprotonation enthalpies of CC(=O)CC(=O)CCN (gas phase, 298.15 K, ±2 kJ/mol)**

ion formed,atom,deprotonation enthalpy (kJ/mol)
CC(=O)[CH-]C(=O)CCN,C,1417.8
CC(=O)CC(=O)[CH-]CN,C,1484.2
[CH2-]C(=O)CC(=O)CCN,C,1488.4
CC(=O)CC(=O)CC[NH-],N,1583.3